## Conformers, computed (gas phase, atoms numbered as in the SMILES, hydrogens last, ±0.1 kcal/mol)

### CSC/C=C/P(C)(C)=O

| conformer | shape | energy above the lowest (kcal/mol) |
| --- | --- | --- |
| 1 | C1-S2-C3-C4 -67°; S2-C3-C4-C5 110°; C4-C5-P6-C7 -128° | 0.00 |
| 2 | C1-S2-C3-C4 73°; S2-C3-C4-C5 9°; C4-C5-P6-C7 -124° | 0.45 |
| 3 | C1-S2-C3-C4 -67°; S2-C3-C4-C5 -112°; C4-C5-P6-C7 -124° | 1.05 |
| 4 | C1-S2-C3-C4 180°; S2-C3-C4-C5 0°; C4-C5-P6-C7 -125° | 1.35 |
| 5 | C1-S2-C3-C4 -171°; S2-C3-C4-C5 -111°; C4-C5-P6-C7 127° | 1.63 |

### C=C[C@H](c1ccccc1)c1ccc(C)cc1

| conformer | shape | energy above the lowest (kcal/mol) |
| --- | --- | --- |
| 1 | C1-C2-C3-C4 2°; C2-C3-C4-C5 90°; C2-C3-C10-C11 30° | 0.00 |
| 2 | C1-C2-C3-C4 126°; C2-C3-C4-C5 156°; C2-C3-C10-C11 -95° | 0.04 |
| 3 | C1-C2-C3-C4 125°; C2-C3-C4-C5 -30°; C2-C3-C10-C11 -95° | 0.05 |
| 4 | C1-C2-C3-C4 -116°; C2-C3-C4-C5 -168°; C2-C3-C10-C11 78° | 0.65 |
| 5 | C1-C2-C3-C4 -115°; C2-C3-C4-C5 11°; C2-C3-C10-C11 -96° | 0.67 |

### NN(C(=O)NCCC(=O)[C@H]1CCC[C@H]2CNC[C@H]21)c1nc(Cl)ns1

| conformer | shape | energy above the lowest (kcal/mol) |
| --- | --- | --- |
| 1 | H25-N1-N2-C3 128°; N1-N2-C3-O4 176°; N2-C3-N5-C6 172°; C3-N5-C6-C7 -141°; N5-C6-C7-C8 56°; C8 on C10 equatorial; C15 on C14 equatorial; C17 on C18 axial | 0.00 |
| 2 | H25-N1-N2-C3 35°; N1-N2-C3-O4 0°; N2-C3-N5-C6 168°; C3-N5-C6-C7 -71°; N5-C6-C7-C8 -60°; C8 on C10 equatorial; C15 on C14 equatorial; C17 on C18 axial; hydrogen bond N5-H···N20 1.95 Å | 1.91 |
| 3 | H25-N1-N2-C3 -36°; N1-N2-C3-O4 1°; N2-C3-N5-C6 -168°; C3-N5-C6-C7 83°; N5-C6-C7-C8 59°; C8 on C10 equatorial; C15 on C14 equatorial; C17 on C18 axial; hydrogen bond N5-H···N20 1.95 Å | 1.97 |
| 4 | H25-N1-N2-C3 -62°; N1-N2-C3-O4 1°; N2-C3-N5-C6 168°; C3-N5-C6-C7 -125°; N5-C6-C7-C8 65°; C8 on C10 equatorial; C15 on C14 equatorial; C17 on C18 axial; hydrogen bond N5-H···N20 1.94 Å | 2.75 |
| 5 | H25-N1-N2-C3 122°; N1-N2-C3-O4 179°; N2-C3-N5-C6 175°; C3-N5-C6-C7 -85°; N5-C6-C7-C8 179°; C8 on C10 equatorial; C15 on C14 equatorial; C17 on C18 axial | 4.98 |

### NN(C(=O)NCCC(=O)[C@H]1CCC[C@H]2CNC[C@@H]21)c1nc(Cl)ns1

| conformer | shape | energy above the lowest (kcal/mol) |
| --- | --- | --- |
| 1 | H25-N1-N2-C3 120°; N1-N2-C3-O4 179°; N2-C3-N5-C6 172°; C3-N5-C6-C7 -75°; N5-C6-C7-C8 -61°; C8 on C10 equatorial; C15 on C14 equatorial; C17 on C18 equatorial | 0.00 |
| 2 | H25-N1-N2-C3 58°; N1-N2-C3-O4 0°; N2-C3-N5-C6 180°; C3-N5-C6-C7 75°; N5-C6-C7-C8 178°; C8 on C10 equatorial; C15 on C14 equatorial; C17 on C18 equatorial; hydrogen bond N5-H···N20 1.94 Å | 2.81 |
| 3 | H25-N1-N2-C3 44°; N1-N2-C3-O4 -1°; N2-C3-N5-C6 175°; C3-N5-C6-C7 -94°; N5-C6-C7-C8 -66°; C8 on C10 equatorial; C15 on C14 equatorial; C17 on C18 equatorial; hydrogen bond N5-H···N20 1.96 Å | 3.03 |
| 4 | H25-N1-N2-C3 -56°; N1-N2-C3-O4 -1°; N2-C3-N5-C6 -180°; C3-N5-C6-C7 -77°; N5-C6-C7-C8 175°; C8 on C10 equatorial; C15 on C14 equatorial; C17 on C18 equatorial; hydrogen bond N5-H···N20 1.94 Å | 3.55 |
| 5 | H25-N1-N2-C3 122°; N1-N2-C3-O4 -180°; N2-C3-N5-C6 176°; C3-N5-C6-C7 -79°; N5-C6-C7-C8 177°; C8 on C10 equatorial; C15 on C14 equatorial; C17 on C18 equatorial | 5.26 |

### NN(C(=O)NCCC(=O)[C@H]1CCC[C@@H]2CNC[C@H]21)c1nc(Cl)ns1

| conformer | shape | energy above the lowest (kcal/mol) |
| --- | --- | --- |
| 1 | H25-N1-N2-C3 37°; N1-N2-C3-O4 -1°; N2-C3-N5-C6 169°; C3-N5-C6-C7 -84°; N5-C6-C7-C8 -61°; hydrogen bond N5-H···N20 1.96 Å | 0.00 |
| 2 | H25-N1-N2-C3 54°; N1-N2-C3-O4 0°; N2-C3-N5-C6 -180°; C3-N5-C6-C7 -75°; N5-C6-C7-C8 179°; C8 on C10 axial; C15 on C14 equatorial; C17 on C18 equatorial; hydrogen bond N5-H···N20 1.94 Å | 1.15 |
| 3 | H25-N1-N2-C3 59°; N1-N2-C3-O4 0°; N2-C3-N5-C6 -180°; C3-N5-C6-C7 74°; N5-C6-C7-C8 178°; C8 on C10 axial; C15 on C14 equatorial; C17 on C18 equatorial; hydrogen bond N5-H···N20 1.94 Å | 1.42 |
| 4 | H25-N1-N2-C3 121°; N1-N2-C3-O4 -177°; N2-C3-N5-C6 -170°; C3-N5-C6-C7 75°; N5-C6-C7-C8 52°; C8 on C10 axial; C15 on C14 equatorial; C17 on C18 equatorial | 2.01 |
| 5 | H25-N1-N2-C3 57°; N1-N2-C3-O4 1°; N2-C3-N5-C6 -178°; C3-N5-C6-C7 81°; N5-C6-C7-C8 175°; C8 on C10 axial; C15 on C14 equatorial; C17 on C18 equatorial; hydrogen bond N5-H···N20 1.93 Å | 3.39 |

### NN(C(=O)NCCC(=O)[C@H]1CCC[C@@H]2CNC[C@@H]21)c1nc(Cl)ns1

| conformer | shape | energy above the lowest (kcal/mol) |
| --- | --- | --- |
| 1 | H25-N1-N2-C3 -125°; N1-N2-C3-O4 177°; N2-C3-N5-C6 168°; C3-N5-C6-C7 -65°; N5-C6-C7-C8 -54°; C8 on C10 axial; C15 on C14 equatorial; C17 on C18 axial | 0.00 |
| 2 | H25-N1-N2-C3 127°; N1-N2-C3-O4 178°; N2-C3-N5-C6 167°; C3-N5-C6-C7 -53°; N5-C6-C7-C8 -46° | 1.97 |
| 3 | H25-N1-N2-C3 122°; N1-N2-C3-O4 -179°; N2-C3-N5-C6 -177°; C3-N5-C6-C7 -74°; N5-C6-C7-C8 -180°; C8 on C10 equatorial; C15 on C14 axial; C17 on C18 equatorial | 3.76 |
| 4 | H25-N1-N2-C3 -55°; N1-N2-C3-O4 0°; N2-C3-N5-C6 -177°; C3-N5-C6-C7 81°; N5-C6-C7-C8 178°; C8 on C10 equatorial; C15 on C14 axial; C17 on C18 equatorial; hydrogen bond N5-H···N20 1.94 Å | 5.73 |
| 5 | H25-N1-N2-C3 -53°; N1-N2-C3-O4 0°; N2-C3-N5-C6 179°; C3-N5-C6-C7 170°; N5-C6-C7-C8 64°; C8 on C10 equatorial; C15 on C14 axial; C17 on C18 equatorial; hydrogen bond N5-H···O9 2.23 Å; hydrogen bond N5-H···N20 1.98 Å | 6.40 |